**Conformers, calculated (isolated molecules, atoms numbered as in the SMILES, hydrogens last, ±0.4 kJ/mol)**

C1CC[C@@]23NCSC[C@H]2OCC[C@@H]3C1:

| conformer | shape | relative energy (kJ/mol) |
| --- | --- | --- |
| 1 | differs in other angles | 0.00 |
| 2 | differs in other angles | 9.64 |
| 3 | differs in other angles | 15.55 |
| 4 | differs in other angles | 25.34 |
| 5 | differs in other angles | 28.22 |

C1CC[C@@]23OCC[C@@H]2SC[C@@H]3C1:

| conformer | shape | relative energy (kJ/mol) |
| --- | --- | --- |
| 1 | O5 on C4 axial; C8 on C4 equatorial; C10 on C11 equatorial | 0.00 |
| 2 | differs in other angles | 24.84 |

C1CC[C@@]23OCC[C@@H]2SC[C@H]3C1:

| conformer | shape | relative energy (kJ/mol) |
| --- | --- | --- |
| 1 | O5 on C4 equatorial; C8 on C4 axial; C10 on C11 equatorial | 0.00 |
| 2 | O5 on C4 axial; C8 on C4 equatorial; C10 on C11 axial | 11.78 |
| 3 | differs in other angles | 22.12 |
| 4 | differs in other angles | 27.02 |

C1CC[C@@]23OCC[C@H]2SC[C@@H]3C1:

| conformer | shape | relative energy (kJ/mol) |
| --- | --- | --- |
| 1 | O5 on C4 axial; C8 on C4 equatorial; C10 on C11 equatorial | 0.00 |
| 2 | differs in other angles | 6.41 |

C1CC[C@@]23OCC[C@H]2SC[C@H]3C1:

| conformer | shape | relative energy (kJ/mol) |
| --- | --- | --- |
| 1 | O5 on C4 axial; C8 on C4 equatorial; C10 on C11 axial | 0.00 |
| 2 | differs in other angles | 20.10 |
| 3 | differs in other angles | 24.43 |

C1CC[C@@]23OCCC[C@H]2CNC[C@H]3C1:

| conformer | shape | relative energy (kJ/mol) |
| --- | --- | --- |
| 1 | differs in other angles | 0.00 |
| 2 | differs in other angles | 5.93 |
| 3 | differs in other angles | 23.68 |